Conformers of COC(=O)[C@@H]1CCC(=O)[C@H](C#N)C1, calculated (gas phase, atoms numbered as in the SMILES, hydrogens last, machine-learned potential, ±0.4 kJ/mol)

conformer: shape | ΔE (kJ/mol)
1: C1-O2-C3-O4 5°; O2-C3-C5-C6 173° | 0.00
2: C1-O2-C3-O4 -5°; O2-C3-C5-C6 0° | 5.30
3: C1-O2-C3-O4 1°; O2-C3-C5-C6 -165° | 6.88
4: C1-O2-C3-O4 -1°; O2-C3-C5-C6 -73° | 7.02
5: C1-O2-C3-O4 0°; O2-C3-C5-C6 63° | 9.59